Conformers, calculated (gas phase, atoms numbered as in the SMILES, hydrogens last, ±0.1 kcal/mol)

**CC(C)(C)CC[C@@H](Cl)C#N**

conformer	shape	energy above the lowest (kcal/mol)
1	C1-C2-C5-C6 -62°; C2-C5-C6-C7 -179°; C5-C6-C7-Cl8 175°	0.00
2	C1-C2-C5-C6 -178°; C2-C5-C6-C7 -178°; C5-C6-C7-Cl8 -64°	0.18
3	C1-C2-C5-C6 180°; C2-C5-C6-C7 177°; C5-C6-C7-Cl8 65°	0.33
4	C1-C2-C5-C6 -67°; C2-C5-C6-C7 -95°; C5-C6-C7-Cl8 176°	1.62
5	C1-C2-C5-C6 -175°; C2-C5-C6-C7 94°; C5-C6-C7-Cl8 66°	1.92

**O=C(O)CC[P@@H]S**

conformer	shape	energy above the lowest (kcal/mol)
1	O1-C2-O3-H8 1°; O1-C2-C4-C5 18°; C2-C4-C5-P6 72°; C4-C5-P6-S7 78°; C5-P6-S7-H14 -124°	0.00
2	O1-C2-O3-H8 0°; O1-C2-C4-C5 3°; C2-C4-C5-P6 179°; C4-C5-P6-S7 73°; C5-P6-S7-H14 51°	0.64
3	O1-C2-O3-H8 0°; O1-C2-C4-C5 18°; C2-C4-C5-P6 72°; C4-C5-P6-S7 78°; C5-P6-S7-H14 51°	0.99
4	O1-C2-O3-H8 0°; O1-C2-C4-C5 -22°; C2-C4-C5-P6 -93°; C4-C5-P6-S7 62°; C5-P6-S7-H14 45°	1.11
5	O1-C2-O3-H8 0°; O1-C2-C4-C5 7°; C2-C4-C5-P6 77°; C4-C5-P6-S7 -174°; C5-P6-S7-H14 54°	1.29

14
O=C(O)CC[P@@H]S conformer 1, 0.00 kcal/mol
O -1.1735 -0.2889 1.9781
C -0.4612 0.5725 1.5343
O -0.5788 1.8681 1.8871
C 0.6747 0.3623 0.5702
C 0.5872 -0.9750 -0.1468
P -0.7796 -0.9769 -1.3954
S 0.1494 0.1037 -2.9633
H -1.2958 1.9096 2.5323
H 0.7024 1.1953 -0.1331
H 1.5933 0.4293 1.1571
H 0.3563 -1.7658 0.5684
H 1.5370 -1.2076 -0.6252
H -0.5029 -2.2586 -1.9166
H -0.8085 1.0320 -3.0470

14
O=C(O)CC[P@@H]S conformer 2, 0.64 kcal/mol
O 1.5230 -0.7372 1.7927
C 0.8240 -1.3397 1.0212
O 0.5999 -2.6653 1.1247
C 0.0951 -0.7495 -0.1531
C 0.3810 0.7320 -0.3210
P -0.5087 1.4203 -1.7834
S -2.5062 1.4815 -1.1061
H 1.0938 -2.9644 1.8982
H 0.3746 -1.3161 -1.0430
H -0.9718 -0.9287 -0.0047
H 1.4467 0.8908 -0.5005
H 0.1251 1.2737 0.5886
H -0.1665 2.7712 -1.5648
H -2.3101 2.1313 0.0510

14
O=C(O)CC[P@@H]S conformer 3, 0.99 kcal/mol
O -1.7692 -0.8782 1.3171
C -1.0414 0.0702 1.4499
O -1.3613 1.1331 2.2132
C 0.3254 0.2167 0.8375
C 0.5415 -0.7464 -0.3193
P -0.4388 -0.2468 -1.8055
S 0.7290 1.3332 -2.5798
H -2.2310 0.9457 2.5883
H 1.0448 0.0273 1.6371
H 0.4697 1.2538 0.5334
H 0.1970 -1.7432 -0.0393
H 1.6003 -0.8048 -0.5684
H 0.0118 -1.2810 -2.6531
H 1.9221 0.7204 -2.6111

14
O=C(O)CC[P@@H]S conformer 4, 1.11 kcal/mol
O -1.1890 -1.5142 0.0320
C -0.2732 -1.2305 -0.6961
O -0.2181 -1.6244 -1.9813
C 0.9627 -0.4667 -0.2998
C 0.7533 0.3748 0.9535
P 0.2358 2.1052 0.5568
S -1.5946 1.8472 -0.4509
H -1.0217 -2.1341 -2.1444
H 1.7337 -1.2216 -0.1311
H 1.2941 0.1265 -1.1523
H 1.6937 0.4765 1.4985
H 0.0359 -0.1182 1.6073
H -0.2470 2.4318 1.8428
H -2.1656 0.9478 0.3648